**Enthalpies of homolysis, calculated (gas phase, 298.15 K, ±0.5 kcal/mol)**

**C#CC(CC(F)F)=NO**

{"bond": "C-H", "radicals_formed": "[C]#CC(CC(F)F)=NO + hydrogen atom ([H])", "enthalpy_of_homolysis_kcal_per_mol": 132.8}
{"bond": "C-C", "radicals_formed": "[C]#C + ON=[C]CC(F)F", "enthalpy_of_homolysis_kcal_per_mol": 130.5}
{"bond": "C-F", "radicals_formed": "C#CC(C[CH]F)=NO + fluorine atom ([F])", "enthalpy_of_homolysis_kcal_per_mol": 121.0}
{"bond": "C-H", "radicals_formed": "C#CC(C[C](F)F)=NO + hydrogen atom ([H])", "enthalpy_of_homolysis_kcal_per_mol": 101.9}
{"bond": "C-C", "radicals_formed": "C#C[C]=NO + [CH2]C(F)F", "enthalpy_of_homolysis_kcal_per_mol": 93.8}
{"bond": "C-H", "radicals_formed": "C#CC([CH]C(F)F)=NO + hydrogen atom ([H])", "enthalpy_of_homolysis_kcal_per_mol": 89.6}
{"bond": "O-H", "radicals_formed": "C#CC(CC(F)F)=N[O] + hydrogen atom ([H])", "enthalpy_of_homolysis_kcal_per_mol": 85.3}
{"bond": "C-C", "radicals_formed": "C#CC([CH2])=NO + F[CH]F", "enthalpy_of_homolysis_kcal_per_mol": 81.7}
{"bond": "N-O", "radicals_formed": "C#CC(=[N])CC(F)F + hydroxyl radical ([OH])", "enthalpy_of_homolysis_kcal_per_mol": 65.2}

**C#CC(CC=C)=NO**

{"bond": "C-H", "radicals_formed": "[C]#CC(CC=C)=NO + hydrogen atom ([H])", "enthalpy_of_homolysis_kcal_per_mol": 132.3}
{"bond": "C-C", "radicals_formed": "[C]#C + C=CC[C]=NO", "enthalpy_of_homolysis_kcal_per_mol": 130.3}
{"bond": "C-H", "radicals_formed": "[CH]=CCC(C#C)=NO + hydrogen atom ([H])", "enthalpy_of_homolysis_kcal_per_mol": 111.5}
{"bond": "C-H", "radicals_formed": "C#CC(C[C]=C)=NO + hydrogen atom ([H])", "enthalpy_of_homolysis_kcal_per_mol": 108.7}
{"bond": "C-C", "radicals_formed": "C#CC([CH2])=NO + vinyl radical ([CH]=C)", "enthalpy_of_homolysis_kcal_per_mol": 87.5}
{"bond": "O-H", "radicals_formed": "C#CC(CC=C)=N[O] + hydrogen atom ([H])", "enthalpy_of_homolysis_kcal_per_mol": 84.7}
{"bond": "C-C", "radicals_formed": "C#C[C]=NO + allyl radical ([CH2]C=C)", "enthalpy_of_homolysis_kcal_per_mol": 78.0}
{"bond": "C-H", "radicals_formed": "C#CC([CH]C=C)=NO + hydrogen atom ([H])", "enthalpy_of_homolysis_kcal_per_mol": 77.0}
{"bond": "N-O", "radicals_formed": "C#CC(=[N])CC=C + hydroxyl radical ([OH])", "enthalpy_of_homolysis_kcal_per_mol": 64.0}

**C#CC(CF)=NO**

{"bond": "C-H", "radicals_formed": "[C]#CC(CF)=NO + hydrogen atom ([H])", "enthalpy_of_homolysis_kcal_per_mol": 133.7}
{"bond": "C-C", "radicals_formed": "[C]#C + ON=[C]CF", "enthalpy_of_homolysis_kcal_per_mol": 131.2}
{"bond": "C-F", "radicals_formed": "C#CC([CH2])=NO + fluorine atom ([F])", "enthalpy_of_homolysis_kcal_per_mol": 97.0}
{"bond": "C-C", "radicals_formed": "C#C[C]=NO + [CH2]F", "enthalpy_of_homolysis_kcal_per_mol": 91.9}
{"bond": "C-H", "radicals_formed": "C#CC([CH]F)=NO + hydrogen atom ([H])", "enthalpy_of_homolysis_kcal_per_mol": 87.6}
{"bond": "O-H", "radicals_formed": "C#CC(CF)=N[O] + hydrogen atom ([H])", "enthalpy_of_homolysis_kcal_per_mol": 84.8}
{"bond": "N-O", "radicals_formed": "C#CC(=[N])CF + hydroxyl radical ([OH])", "enthalpy_of_homolysis_kcal_per_mol": 65.5}